## Calculated conformers (isolated molecules, atoms numbered as in the SMILES, hydrogens last, machine-learned potential, ±0.4 kJ/mol)

### CS(=O)(=O)[C@@]1(C(=O)N[C@H]2CC[C@@H]3CCCC[C@@H]3C2)N[C@H]1C#N

| conformer | shape | energy above the lowest (kJ/mol) |
| --- | --- | --- |
| 1 | C1-S2-C5-C6 -175°; S2-C5-C6-O7 146°; C5-C6-N8-C9 177°; C6-N8-C9-C10 145°; N8 on C9 equatorial; C13 on C12 equatorial; C16 on C17 axial; C11 on C12 axial; C18 on C17 equatorial; hydrogen bond N8-H···O3 2.09 Å; hydrogen bond N19-H···O7 2.16 Å | 0.00 |
| 2 | C1-S2-C5-C6 -71°; S2-C5-C6-O7 152°; C5-C6-N8-C9 -180°; C6-N8-C9-C10 130°; N8 on C9 equatorial; C13 on C12 equatorial; C16 on C17 axial; C11 on C12 axial; C18 on C17 equatorial; hydrogen bond N8-H···O4 1.94 Å; hydrogen bond N19-H···O7 2.12 Å | 5.73 |
| 3 | C1-S2-C5-C6 -78°; S2-C5-C6-O7 105°; C5-C6-N8-C9 -6°; C6-N8-C9-C10 132°; N8 on C9 equatorial; C13 on C12 equatorial; C16 on C17 axial; C11 on C12 axial; C18 on C17 equatorial | 26.94 |
| 4 | C1-S2-C5-C6 76°; S2-C5-C6-O7 -55°; C5-C6-N8-C9 178°; C6-N8-C9-C10 140°; hydrogen bond N19-H···O4 2.23 Å | 27.55 |

### CS(=O)(=O)[C@@]1(C(=O)N[C@H]2CC[C@@H]3CCCC[C@H]3C2)N[C@@H]1C#N

| conformer | shape | energy above the lowest (kJ/mol) |
| --- | --- | --- |
| 1 | C1-S2-C5-C6 -75°; S2-C5-C6-O7 149°; C5-C6-N8-C9 -175°; C6-N8-C9-C10 79°; N8 on C9 equatorial; C13 on C12 equatorial; C16 on C17 equatorial; C11 on C12 equatorial; C18 on C17 equatorial; hydrogen bond N8-H···O4 1.99 Å; hydrogen bond N19-H···O7 2.11 Å | 0.00 |
| 2 | C1-S2-C5-C6 -178°; S2-C5-C6-O7 143°; C5-C6-N8-C9 -178°; C6-N8-C9-C10 80°; N8 on C9 equatorial; C13 on C12 equatorial; C16 on C17 equatorial; C11 on C12 equatorial; C18 on C17 equatorial; hydrogen bond N8-H···O3 2.11 Å; hydrogen bond N19-H···O7 2.14 Å | 11.38 |
| 3 | C1-S2-C5-C6 -78°; S2-C5-C6-O7 109°; C5-C6-N8-C9 -8°; C6-N8-C9-C10 128°; N8 on C9 equatorial; C13 on C12 equatorial; C16 on C17 equatorial; C11 on C12 equatorial; C18 on C17 equatorial | 21.64 |
| 4 | C1-S2-C5-C6 -73°; S2-C5-C6-O7 145°; C5-C6-N8-C9 178°; C6-N8-C9-C10 164°; hydrogen bond N8-H···O3 1.97 Å; hydrogen bond N19-H···O7 2.11 Å | 25.95 |
| 5 | C1-S2-C5-C6 -74°; S2-C5-C6-O7 145°; C5-C6-N8-C9 -180°; C6-N8-C9-C10 152°; hydrogen bond N8-H···O4 1.99 Å; hydrogen bond N19-H···O7 2.11 Å | 27.48 |

### CCO/N=C/c1ccccc1

| conformer | shape | energy above the lowest (kJ/mol) |
| --- | --- | --- |
| 1 | C1-C2-O3-N4 73°; C2-O3-N4-C5 -176°; N4-C5-C6-C7 -179° | 0.00 |
| 2 | C1-C2-O3-N4 -180°; C2-O3-N4-C5 -180°; N4-C5-C6-C7 -180° | 0.15 |

### CCO/N=C\c1ccccc1

| conformer | shape | energy above the lowest (kJ/mol) |
| --- | --- | --- |
| 1 | C1-C2-O3-N4 -178°; C2-O3-N4-C5 -179°; N4-C5-C6-C7 0° | 0.00 |
| 2 | C1-C2-O3-N4 74°; C2-O3-N4-C5 -177°; N4-C5-C6-C7 -1° | 0.07 |

### C[S@@](=O)c1ccc(C2CCC2)[nH]1

| conformer | shape | energy above the lowest (kJ/mol) |
| --- | --- | --- |
| 1 | C1-S2-C4-C5 82°; C6-C7-C8-C9 122° | 0.00 |
| 2 | C1-S2-C4-C5 84°; C6-C7-C8-C9 2° | 1.49 |
| 3 | C1-S2-C4-C5 83°; C6-C7-C8-C9 47° | 2.35 |
| 4 | C1-S2-C4-C5 85°; C6-C7-C8-C9 92° | 4.79 |
| 5 | C1-S2-C4-C5 83°; C6-C7-C8-C9 -19° | 4.98 |

### Fc1ccc([C@@H]2C[N@@]2S)cc1

| conformer | shape | energy above the lowest (kJ/mol) |
| --- | --- | --- |
| 1 | C4-C5-C6-C7 49°; C7-N8-S9-H17 35° | 0.00 |
| 2 | C4-C5-C6-C7 -134°; C7-N8-S9-H17 177° | 1.24 |
| 3 | C4-C5-C6-C7 51°; C7-N8-S9-H17 -113° | 2.02 |